## Effects of one substituent (calculated, isolated molecules, 298.15 K, ±2 kJ/mol)

### Bond dissociation enthalpy

| substituent | molecule | product | bond dissociation enthalpy (kJ/mol) |
| --- | --- | --- | --- |
| tert-butyl | CC(C)(C)C(NC(=O)c1ccccc1)[N+](=O)[O-] | CC(C)(C)C(NC(=O)c1[c]cccc1)[N+](=O)[O-] + [H] | 464 |
| dimethylamino | CN(C)C(NC(=O)c1ccccc1)[N+](=O)[O-] | CN(C)C(NC(=O)c1[c]cccc1)[N+](=O)[O-] + [H] | 464 |
| methylsulfonyl | CS(=O)(=O)C(NC(=O)c1ccccc1)[N+](=O)[O-] | CS(=O)(=O)C(NC(=O)c1[c]cccc1)[N+](=O)[O-] + [H] | 467 |
| acetyl | CC(=O)C(NC(=O)c1ccccc1)[N+](=O)[O-] | CC(=O)C(NC(=O)c1[c]cccc1)[N+](=O)[O-] + [H] | 466 |
| fluoro | O=C(NC(F)[N+](=O)[O-])c1ccccc1 | O=C(NC(F)[N+](=O)[O-])c1[c]cccc1 + [H] | 465 |
| vinyl | C=CC(NC(=O)c1ccccc1)[N+](=O)[O-] | C=CC(NC(=O)c1[c]cccc1)[N+](=O)[O-] + [H] | 465 |
| hydroxy | O=C(NC(O)[N+](=O)[O-])c1ccccc1 | O=C(NC(O)[N+](=O)[O-])c1[c]cccc1 + [H] | 465 |
| bromo | O=C(NC(Br)[N+](=O)[O-])c1ccccc1 | O=C(NC(Br)[N+](=O)[O-])c1[c]cccc1 + [H] | 465 |

| substituent | molecule | product | bond dissociation enthalpy (kJ/mol) |
| --- | --- | --- | --- |
| H | CCCNC(=O)c1ccccc1 | CCC[NH] + O=[C]c1ccccc1 | 402 |
| methoxycarbonyl | CCCNC(=O)c1cccc(C(=O)OC)c1 | CCC[NH] + COC(=O)c1cccc([C]=O)c1 | 406 |
| amino | CCCNC(=O)c1cccc(N)c1 | CCC[NH] + Nc1cccc([C]=O)c1 | 403 |
| ethyl | CCCNC(=O)c1cccc(CC)c1 | CCC[NH] + CCc1cccc([C]=O)c1 | 402 |
| mercapto | CCCNC(=O)c1cccc(S)c1 | CCC[NH] + O=[C]c1cccc(S)c1 | 404 |
| carboxy | CCCNC(=O)c1cccc(C(=O)O)c1 | CCC[NH] + O=[C]c1cccc(C(=O)O)c1 | 407 |
| nitro | CCCNC(=O)c1cccc([N+](=O)[O-])c1 | CCC[NH] + O=[C]c1cccc([N+](=O)[O-])c1 | 410 |
| methylsulfonyl | CCCNC(=O)c1cccc(S(C)(=O)=O)c1 | CCC[NH] + CS(=O)(=O)c1cccc([C]=O)c1 | 410 |

### Deprotonation enthalpy

| substituent | molecule | product | deprotonation enthalpy (kJ/mol) |
| --- | --- | --- | --- |
| hydroxy | O=C1CC(O)CN1CO | O=C1[CH-]C(O)CN1CO | 1497 |
| carboxy | O=C(O)C1CC(=O)N(CO)C1 | O=C(O)C1[CH-]C(=O)N(CO)C1 | 1472 |
| carbamoyl | NC(=O)C1CC(=O)N(CO)C1 | NC(=O)C1[CH-]C(=O)N(CO)C1 | 1502 |
| acetoxy | CC(=O)OC1CC(=O)N(CO)C1 | CC(=O)OC1[CH-]C(=O)N(CO)C1 | 1486 |
| fluoro | O=C1CC(F)CN1CO | O=C1[CH-]C(F)CN1CO | 1488 |
| acetamido | CC(=O)NC1CC(=O)N(CO)C1 | CC(=O)NC1[CH-]C(=O)N(CO)C1 | 1488 |
| isopropyl | CC(C)C1CC(=O)N(CO)C1 | CC(C)C1[CH-]C(=O)N(CO)C1 | 1532 |
| aminomethyl | NCC1CC(=O)N(CO)C1 | NCC1[CH-]C(=O)N(CO)C1 | 1526 |